# Enthalpies of homolysis, calculated (gas phase, 298.15 K, ±3 kJ/mol)

## CC(=O)Oc1ccc2nc(C(C)C)[nH]c2c1

bond,radicals formed,enthalpy of homolysis (kJ/mol)
C-O,C[C]=O + CC(C)c1nc2ccc([O])cc2[nH]1,302
C-C,C[CH]c1nc2ccc(OC(C)=O)cc2[nH]1 + [CH3],319
C-H,C[C](C)c1nc2ccc(OC(C)=O)cc2[nH]1 + [H],369
C-C,[CH3] + CC(C)c1nc2ccc(O[C]=O)cc2[nH]1,388
N-H,CC(=O)Oc1ccc2c(c1)[N]C(C(C)C)=N2 + [H],406
C-H,[CH2]C(=O)Oc1ccc2nc(C(C)C)[nH]c2c1 + [H],411
C-O,CC([O])=O + CC(C)c1nc2cc[c]cc2[nH]1,418
C-H,[CH2]C(C)c1nc2ccc(OC(C)=O)cc2[nH]1 + [H],425
C-C,CC(=O)Oc1ccc2n[c][nH]c2c1 + C[CH]C,450
C-H,CC(=O)Oc1[c]c2[nH]c(C(C)C)nc2cc1 + [H],475
C-H,CC(=O)Oc1[c]cc2nc(C(C)C)[nH]c2c1 + [H],480
C-H,CC(=O)Oc1c[c]c2nc(C(C)C)[nH]c2c1 + [H],480

## CC(=O)Oc1ccc2nc(C(F)(F)F)[nH]c2c1

bond,radicals formed,enthalpy of homolysis (kJ/mol)
C-O,C[C]=O + [O]c1ccc2nc(C(F)(F)F)[nH]c2c1,311
C-C,[CH3] + O=[C]Oc1ccc2nc(C(F)(F)F)[nH]c2c1,392
C-H,[CH2]C(=O)Oc1ccc2nc(C(F)(F)F)[nH]c2c1 + [H],412
N-H,CC(=O)Oc1ccc2c(c1)[N]C(C(F)(F)F)=N2 + [H],414
C-O,CC([O])=O + FC(F)(F)c1nc2cc[c]cc2[nH]1,418
C-C,CC(=O)Oc1ccc2n[c][nH]c2c1 + F[C](F)F,462
C-H,CC(=O)Oc1[c]c2[nH]c(C(F)(F)F)nc2cc1 + [H],477
C-H,CC(=O)Oc1[c]cc2nc(C(F)(F)F)[nH]c2c1 + [H],480
C-H,CC(=O)Oc1c[c]c2nc(C(F)(F)F)[nH]c2c1 + [H],482
C-F,CC(=O)Oc1ccc2nc([C](F)F)[nH]c2c1 + [F],497

## CC(=O)Oc1ccc2nc(C)[nH]c2c1

bond,radicals formed,enthalpy of homolysis (kJ/mol)
C-O,C[C]=O + Cc1nc2ccc([O])cc2[nH]1,303
C-H,[CH2]c1nc2ccc(OC(C)=O)cc2[nH]1 + [H],379
C-C,[CH3] + Cc1nc2ccc(O[C]=O)cc2[nH]1,389
C-H,[CH2]C(=O)Oc1ccc2nc(C)[nH]c2c1 + [H],412
N-H,CC(=O)Oc1ccc2c(c1)[N]C(C)=N2 + [H],413
C-O,CC([O])=O + Cc1nc2cc[c]cc2[nH]1,418
C-C,CC(=O)Oc1ccc2n[c][nH]c2c1 + [CH3],460
C-H,CC(=O)Oc1[c]c2[nH]c(C)nc2cc1 + [H],476
C-H,CC(=O)Oc1c[c]c2nc(C)[nH]c2c1 + [H],480
C-H,CC(=O)Oc1[c]cc2nc(C)[nH]c2c1 + [H],481

## CC(=O)Oc1ccc2nc(Cl)[nH]c2c1

bond,radicals formed,enthalpy of homolysis (kJ/mol)
C-O,C[C]=O + [O]c1ccc2nc(Cl)[nH]c2c1,307
C-C,[CH3] + O=[C]Oc1ccc2nc(Cl)[nH]c2c1,391
N-H,CC(=O)Oc1ccc2c(c1)[N]C(Cl)=N2 + [H],403
C-H,[CH2]C(=O)Oc1ccc2nc(Cl)[nH]c2c1 + [H],412
C-Cl,CC(=O)Oc1ccc2n[c][nH]c2c1 + [Cl],413
C-O,CC([O])=O + Clc1nc2cc[c]cc2[nH]1,418
C-H,CC(=O)Oc1[c]c2[nH]c(Cl)nc2cc1 + [H],477
C-H,CC(=O)Oc1[c]cc2nc(Cl)[nH]c2c1 + [H],480
C-H,CC(=O)Oc1c[c]c2nc(Cl)[nH]c2c1 + [H],482